## Bond dissociation enthalpies (calculated, gas phase, 298.15 K, ±2 kJ/mol)

### C=Cc1nnc(NN)[nH]1

bond: radicals formed | bond dissociation enthalpy (kJ/mol)
C-C: [CH]=C (vinyl radical) + NNc1nn[c][nH]1 | 520
C-N: C=Cc1nn[c][nH]1 + [NH]N | 389
N-N: C=Cc1nnc([NH])[nH]1 + [NH2] (amino radical) | 211
C-H: [CH]=Cc1nnc(NN)[nH]1 + [H] (hydrogen atom) | 465
C-H: C=[C]c1nnc(NN)[nH]1 + [H] (hydrogen atom) | 448
N-H: C=Cc1nnc([N]N)[nH]1 + [H] (hydrogen atom) | 305
N-H: C=Cc1nnc(N[NH])[nH]1 + [H] (hydrogen atom) | 337
N-H: C=CC1=NN=C(NN)[N]1 + [H] (hydrogen atom) | 347

### C=Cc1nnc(NN)s1

C-C: [CH]=C (vinyl radical) + NNc1nn[c]s1 | 498
C-N: C=Cc1nn[c]s1 + [NH]N | 370
N-N: C=Cc1nnc([NH])s1 + [NH2] (amino radical) | 221
C-H: [CH]=Cc1nnc(NN)s1 + [H] (hydrogen atom) | 467
C-H: C=[C]c1nnc(NN)s1 + [H] (hydrogen atom) | 444
N-H: C=Cc1nnc([N]N)s1 + [H] (hydrogen atom) | 308
N-H: C=Cc1nnc(N[NH])s1 + [H] (hydrogen atom) | 343